**Computed deprotonation enthalpies of COC(F)CCC(C)=O (isolated molecules, 298.15 K, machine-learned potential, ±0.5 kcal/mol)**

ion formed	atom	deprotonation enthalpy (kcal/mol)
COC(F)C[CH-]C(C)=O	C	361.3
[CH2-]C(=O)CCC(F)OC	C	361.9